**Reaction energies (calculated, gas phase, 298.15 K, ±0.6 kcal/mol)**

reaction: reaction enthalpy (kcal/mol)
- NCCC=NCCN + methane (C) -> CCN=CCCN + methylamine (CN): 4.7
- NCCC=NCCN + chlorine (ClCl) -> NCCN=CCC(N)Cl + hydrogen chloride (Cl): -34.8
- NCCC=NCCO + chlorine (ClCl) -> NCCC=NC(Cl)CO + hydrogen chloride (Cl): -32.5
- NCCC=NCCO -> C=CN=CCCN + water (O): 5.6
- NCCC=NCc1ccccc1 + chlorine (ClCl) -> NCCC=NCc1ccccc1Cl + hydrogen chloride (Cl): -30.4
- NCCC=NCc1ccccc1 + chlorine (ClCl) -> NCCC=NC(Cl)c1ccccc1 + hydrogen chloride (Cl): -29.0